Enthalpies of homolysis of CC(=O)NN1CCCO1 (computed, gas phase, 298.15 K, machine-learned potential, ±2 kJ/mol)

| bond | radicals formed | enthalpy of homolysis (kJ/mol) |
| --- | --- | --- |
| N-N | CC([NH])=O + C1C[N]OC1 | 249.7 |
| C-N | acetyl radical, C[C]=O + [NH]N1CCCO1 | 325.3 |
| N-H | CC(=O)[N]N1CCCO1 + hydrogen atom, [H] | 365.7 |
| C-C | methyl radical, [CH3] + O=[C]NN1CCCO1 | 377.5 |
| C-H | CC(=O)NN1CC[CH]O1 + hydrogen atom, [H] | 395.6 |
| C-H | CC(=O)NN1[CH]CCO1 + hydrogen atom, [H] | 408.3 |
| C-H | [CH2]C(=O)NN1CCCO1 + hydrogen atom, [H] | 412.1 |
| C-H | CC(=O)NN1C[CH]CO1 + hydrogen atom, [H] | 414.8 |